Calculated deprotonation enthalpies (isolated molecules, 298.15 K, machine-learned potential, ±0.6 kcal/mol):

CC(=O)NCC=CCCN

| ion formed | atom | deprotonation enthalpy (kcal/mol) |
| --- | --- | --- |
| CC(=O)[N-]CC=CCCN | N | 354.1 |
| [CH2-]C(=O)NCC=CCCN | C | 375.9 |

O=CCNC(=O)CC=O

| ion formed | atom | deprotonation enthalpy (kcal/mol) |
| --- | --- | --- |
| O=C[CH-]C(=O)NCC=O | C | 331.0 |
| O=CC[N-]C(=O)CC=O | N | 342.8 |
| O=C[CH-]NC(=O)CC=O | C | 344.4 |

CC(=O)NCC(CN)C(=O)NCC(C)(C)C

| ion formed | atom | deprotonation enthalpy (kcal/mol) |
| --- | --- | --- |
| CC(=O)[N-]CC(CN)C(=O)NCC(C)(C)C | N | 345.5 |
| CC(=O)NCC(CN)C(=O)[N-]CC(C)(C)C | N | 346.3 |
| CC(=O)NC[C-](CN)C(=O)NCC(C)(C)C | C | 363.9 |
| [CH2-]C(=O)NCC(CN)C(=O)NCC(C)(C)C | C | 364.6 |

CC(C)(C)COc1cccc(S(C)(=O)=O)c1

| ion formed | atom | deprotonation enthalpy (kcal/mol) |
| --- | --- | --- |
| [CH2-]S(=O)(=O)c1cccc(OCC(C)(C)C)c1 | C | 363.2 |